**Bond lengths and angles (calculated, isolated molecules, atoms numbered as in the SMILES, hydrogens last)**

**CO[C@@H]1C[C@@H]2CNC[C@H](C(=O)Oc3cnccn3)C[C@H]21**

bond: length (Å)
- C1-O2: 1.411
- O2-C3: 1.399
- C3-C4: 1.548
- C4-C5: 1.545
- C5-C6: 1.509
- C6-N7: 1.458
- N7-C8: 1.463
- C8-C9: 1.535
- C9-C10: 1.503
- C10=O11: 1.199
- C10-O12: 1.371
- O12-C13: 1.379
- C13:C14: 1.396
- C14:N15: 1.325
- N15:C16: 1.339
- C16:C17: 1.384
- C17:N18: 1.340
- C9-C19: 1.549
- C19-C20: 1.513
- C20-C3: 1.527
- C20-C5: 1.543
- N18:C13: 1.312

angle: value (degrees)
- C1-O2-C3: 111.7
- O2-C3-C4: 119.6
- O2-C3-C20: 115.1
- C4-C3-C20: 88.4
- C3-C4-C5: 87.0
- C4-C5-C6: 120.7
- C4-C5-C20: 87.9
- C6-C5-C20: 115.6
- C5-C6-N7: 110.1
- C6-N7-C8: 115.5
- N7-C8-C9: 111.6
- C8-C9-C10: 110.8
- C8-C9-C19: 115.4
- C10-C9-C19: 107.8

**CO[C@@H]1C[C@@H]2CNCN(C(C)=O)[C@@H]2CS1**

bond: length (Å)
- C1-O2: 1.415
- O2-C3: 1.406
- C3-C4: 1.520
- C4-C5: 1.531
- C5-C6: 1.529
- C6-N7: 1.461
- N7-C8: 1.440
- C8-N9: 1.464
- N9-C10: 1.369
- C10-C11: 1.512
- C10=O12: 1.221
- N9-C13: 1.465
- C13-C14: 1.527
- C14-S15: 1.805
- S15-C3: 1.819
- C13-C5: 1.533

angle: value (degrees)
- C1-O2-C3: 113.4
- O2-C3-C4: 108.5
- O2-C3-S15: 113.5
- C4-C3-S15: 111.4
- C3-C4-C5: 116.4
- C4-C5-C6: 113.8
- C4-C5-C13: 112.6
- C6-C5-C13: 111.3
- C5-C6-N7: 111.8
- C6-N7-C8: 110.5
- N7-C8-N9: 113.4
- C8-N9-C10: 123.8
- C8-N9-C13: 116.6
- C10-N9-C13: 117.5

**CO[C@@H]1C[C@@H]2CNCN(C(C)=O)[C@H]2CS1**

bond: length (Å)
- C1-O2: 1.416
- O2-C3: 1.395
- C3-C4: 1.514
- C4-C5: 1.523
- C5-C6: 1.523
- C6-N7: 1.476
- N7-C8: 1.446
- C8-N9: 1.458
- N9-C10: 1.366
- C10-C11: 1.512
- C10=O12: 1.222
- N9-C13: 1.468
- C13-C14: 1.523
- C14-S15: 1.805
- S15-C3: 1.835
- C13-C5: 1.529

angle: value (degrees)
- C1-O2-C3: 113.5
- O2-C3-C4: 108.1
- O2-C3-S15: 110.0
- C4-C3-S15: 111.2
- C3-C4-C5: 112.2
- C4-C5-C6: 111.2
- C4-C5-C13: 111.2
- C6-C5-C13: 110.1
- C5-C6-N7: 111.4
- C6-N7-C8: 113.0
- N7-C8-N9: 113.3
- C8-N9-C10: 124.6
- C8-N9-C13: 115.7
- C10-N9-C13: 117.2

**CO[C@@H]1C[C@H]2CNCN(C(C)=O)[C@H]2CS1**

bond: length (Å)
- C1-O2: 1.419
- O2-C3: 1.400
- C3-C4: 1.521
- C4-C5: 1.529
- C5-C6: 1.528
- C6-N7: 1.460
- N7-C8: 1.441
- C8-N9: 1.464
- N9-C10: 1.371
- C10-C11: 1.512
- C10=O12: 1.221
- N9-C13: 1.465
- C13-C14: 1.528
- C14-S15: 1.805
- S15-C3: 1.835
- C13-C5: 1.533

angle: value (degrees)
- C1-O2-C3: 115.8
- O2-C3-C4: 113.7
- O2-C3-S15: 110.1
- C4-C3-S15: 110.5
- C3-C4-C5: 114.3
- C4-C5-C6: 113.2
- C4-C5-C13: 112.5
- C6-C5-C13: 111.2
- C5-C6-N7: 112.1
- C6-N7-C8: 110.8
- N7-C8-N9: 113.4
- C8-N9-C10: 123.5
- C8-N9-C13: 116.4
- C10-N9-C13: 117.4

**CO[C@@H]1C[C@@H]2CNCO[C@]21C(=O)N[C@@]12CCC[C@H]1[C@H](NO)CCN2**

bond: length (Å)
- C1-O2: 1.412
- O2-C3: 1.396
- C3-C4: 1.570
- C4-C5: 1.544
- C5-C6: 1.513
- C6-N7: 1.479
- N7-C8: 1.436
- C8-O9: 1.461
- O9-C10: 1.410
- C10-C11: 1.544
- C11=O12: 1.226
- C11-N13: 1.344
- N13-C14: 1.481
- C14-C15: 1.529
- C15-C16: 1.540
- C16-C17: 1.553
- C17-C18: 1.532
- C18-C19: 1.527
- C19-N20: 1.464
- N20-O21: 1.440
- C19-C22: 1.534
- C22-C23: 1.526
- C23-N24: 1.471
- C10-C3: 1.538
- C18-C14: 1.526
- C10-C5: 1.522
- N24-C14: 1.440

angle: value (degrees)
- C1-O2-C3: 111.7
- O2-C3-C4: 120.2
- O2-C3-C10: 115.6
- C4-C3-C10: 87.1
- C3-C4-C5: 84.8
- C4-C5-C6: 138.3
- C4-C5-C10: 88.6
- C6-C5-C10: 110.2
- C5-C6-N7: 104.4
- C6-N7-C8: 115.1
- N7-C8-O9: 117.0
- C8-O9-C10: 105.5
- O9-C10-C11: 110.2
- O9-C10-C3: 123.7